**Calculated vibrations (isolated molecules, harmonic)**

**CS(=O)(=O)c1cccc(NCC2CC2)c1, C11H15NO2S**

Harmonic vibrations (cm^-1): 26, 43, 52, 80, 111, 132, 167, 210, 232, 244, 262, 311, 316, 325, 390, 402, 438, 464, 497, 537, 540, 605, 615, 698, 701, 778, 786, 803, 829, 843, 882, 907, 916, 939, 967, 974, 981, 991, 1008, 1039, 1054, 1083, 1096, 1114, 1142, 1147, 1185, 1188, 1192, 1205, 1226, 1276, 1290, 1314, 1350, 1360, 1363, 1376, 1434, 1458, 1461, 1464, 1475, 1504, 1518, 1525, 1540, 1627, 1652, 2974, 3056, 3060, 3142, 3151, 3166, 3170, 3172, 3176, 3197, 3218, 3219, 3231, 3245, 3596
Zero-point energy: 155.0 kcal/mol
Entropy at 298.15 K (vibrations below 60 cm^-1 counted as 60): 511.2 J/(mol K)
Rotational constants (GHz): 1.018, 0.257, 0.219

**O=C(Nc1ccccc1)N[C@H]1CCc2ccccc21, C16H16N2O**

Harmonic vibrations (cm^-1): 18, 26, 40, 58, 81, 110, 147, 178, 219, 224, 267, 332, 384, 409, 415, 449, 455, 472, 488, 504, 521, 544, 596, 610, 626, 651, 690, 712, 734, 759, 765, 771, 796, 851, 859, 872, 876, 898, 926, 955, 964, 986, 988, 1000, 1004, 1018, 1039, 1044, 1052, 1066, 1100, 1109, 1165, 1172, 1173, 1180, 1187, 1196, 1212, 1238, 1257, 1284, 1293, 1311, 1322, 1324, 1337, 1354, 1360, 1396, 1442, 1487, 1495, 1503, 1508, 1517, 1539, 1552, 1634, 1636, 1654, 1657, 1755, 3035, 3043, 3065, 3097, 3129, 3174, 3179, 3180, 3187, 3191, 3197, 3204, 3205, 3213, 3601, 3632
Zero-point energy: 181.7 kcal/mol
Entropy at 298.15 K (vibrations below 60 cm^-1 counted as 60): 531.3 J/(mol K)
Rotational constants (GHz): 0.632, 0.221, 0.183

**C=Cc1cnc(OC)nc1[N+](=O)[O-], C7H7N3O3**

Harmonic vibrations (cm^-1): 38, 62, 87, 143, 150, 165, 186, 207, 280, 308, 365, 389, 453, 482, 501, 593, 679, 694, 705, 762, 798, 826, 832, 947, 958, 988, 1024, 1049, 1089, 1130, 1187, 1212, 1246, 1292, 1330, 1380, 1394, 1428, 1437, 1470, 1500, 1507, 1528, 1579, 1608, 1656, 1683, 3064, 3146, 3156, 3181, 3184, 3200, 3251
Zero-point energy: 90.8 kcal/mol
Entropy at 298.15 K (vibrations below 60 cm^-1 counted as 60): 451.3 J/(mol K)
Rotational constants (GHz): 1.185, 0.664, 0.451